## Calculated conformers (isolated molecules, atoms numbered as in the SMILES, hydrogens last, ±0.004 eV)

### CC(=O)N[C@H](Br)OC(=O)c1ccc2snc(C(F)(F)F)c2c1

{"conformer": "1", "shape": "C1-C2-N4-C5 172°; C2-N4-C5-Br6 -102°; N4-C5-O7-C8 53°; C5-O7-C8-O9 -5°; O7-C8-C10-C11 179°; hydrogen bond N4-H···O9 2.17 Å", "relative_energy_ev": 0.000}
{"conformer": "2", "shape": "C1-C2-N4-C5 170°; C2-N4-C5-Br6 -102°; N4-C5-O7-C8 -156°; C5-O7-C8-O9 3°; O7-C8-C10-C11 -178°", "relative_energy_ev": 0.029}
{"conformer": "3", "shape": "C1-C2-N4-C5 -176°; C2-N4-C5-Br6 -146°; N4-C5-O7-C8 -157°; C5-O7-C8-O9 -2°; O7-C8-C10-C11 -180°", "relative_energy_ev": 0.034}
{"conformer": "4", "shape": "C1-C2-N4-C5 170°; C2-N4-C5-Br6 -106°; N4-C5-O7-C8 -157°; C5-O7-C8-O9 3°; O7-C8-C10-C11 3°", "relative_energy_ev": 0.063}
{"conformer": "5", "shape": "C1-C2-N4-C5 -176°; C2-N4-C5-Br6 -151°; N4-C5-O7-C8 -156°; C5-O7-C8-O9 -3°; O7-C8-C10-C11 -1°", "relative_energy_ev": 0.068}

### CC(=O)c1ccncc1CO

{"conformer": "1", "shape": "C1-C2-C4-C5 22°; C8-C9-C10-O11 105°; C9-C10-O11-H20 73°; hydrogen bond O11-H···O3 1.99 Å", "relative_energy_ev": 0.000}
{"conformer": "2", "shape": "C1-C2-C4-C5 -2°; C8-C9-C10-O11 1°; C9-C10-O11-H20 179°", "relative_energy_ev": 0.109}

### C=C/C=C(/S)C(=O)OC

{"conformer": "1", "shape": "C1-C2-C3-C4 -180°; C3-C4-S5-H14 178°; C3-C4-C6-O7 -179°; C4-C6-O8-C9 180°", "relative_energy_ev": 0.000}
{"conformer": "2", "shape": "C1-C2-C3-C4 180°; C3-C4-S5-H14 155°; C3-C4-C6-O7 3°; C4-C6-O8-C9 179°", "relative_energy_ev": 0.019}
{"conformer": "3", "shape": "C1-C2-C3-C4 180°; C3-C4-S5-H14 0°; C3-C4-C6-O7 -2°; C4-C6-O8-C9 180°", "relative_energy_ev": 0.020}
{"conformer": "4", "shape": "C1-C2-C3-C4 -179°; C3-C4-S5-H14 0°; C3-C4-C6-O7 -179°; C4-C6-O8-C9 179°", "relative_energy_ev": 0.065}
{"conformer": "5", "shape": "C1-C2-C3-C4 42°; C3-C4-S5-H14 147°; C3-C4-C6-O7 -126°; C4-C6-O8-C9 -178°", "relative_energy_ev": 0.226}

### C=C/C=C(\S)C(=O)OC

{"conformer": "1", "shape": "C1-C2-C3-C4 180°; C3-C4-S5-H14 -179°; C3-C4-C6-O7 180°; C4-C6-O8-C9 180°", "relative_energy_ev": 0.000}
{"conformer": "2", "shape": "C1-C2-C3-C4 -179°; C3-C4-S5-H14 -180°; C3-C4-C6-O7 1°; C4-C6-O8-C9 180°", "relative_energy_ev": 0.066}
{"conformer": "3", "shape": "C1-C2-C3-C4 -180°; C3-C4-S5-H14 3°; C3-C4-C6-O7 -1°; C4-C6-O8-C9 -180°", "relative_energy_ev": 0.112}
{"conformer": "4", "shape": "C1-C2-C3-C4 -180°; C3-C4-S5-H14 0°; C3-C4-C6-O7 179°; C4-C6-O8-C9 180°", "relative_energy_ev": 0.120}